**Geometry and vibrations (calculated, gas phase, Å, at the energy minimum)**

**CC[C@@H]1C[C@@](C)(OC(F)(F)F)[C@](O)(S)C[C@@H]1[C@@H](OC(N)=O)P(C)C, C14H25F3NO4PS**

49
CC[C@@H]1C[C@@](C)(OC(F)(F)F)[C@](O)(S)C[C@@H]1[C@@H](OC(N)=O)P(C)C C14H25F3NO4PS
H 2.577 -2.341 -1.280
H 0.439 -2.280 2.138
C -0.305 -0.150 -0.471
H 0.331 4.433 -2.730
H -2.539 -0.468 2.853
H -2.085 -1.264 -2.860
H -1.469 1.596 0.050
C 1.115 0.405 -0.586
H -2.125 1.175 3.349
C -2.087 0.468 2.522
H -0.086 -0.132 2.934
C 0.559 -1.845 1.147
H -0.193 1.190 1.801
C -2.785 -0.430 -2.840
P -3.027 0.153 -1.117
H -3.481 2.322 -2.183
O 1.946 -1.627 -1.416
C -0.524 -0.782 0.918
H -1.467 -1.333 0.882
O 2.850 -2.556 0.845
H -0.148 3.063 -3.662
H 2.266 -0.935 3.092
H 1.275 0.819 -1.581
H -2.419 0.363 -3.490
H 3.561 -0.308 2.066
O -0.959 1.702 -1.928
H 1.989 0.483 2.085
H -4.966 1.430 -1.797
C 2.491 -0.479 2.130
H 0.420 -2.645 0.418
H -0.389 -0.953 -1.209
H -4.083 2.253 -0.512
C 2.160 -0.688 -0.392
S 3.858 0.012 -0.531
F 4.335 -2.613 2.511
C 2.006 -1.363 0.993
H -3.743 -0.791 -3.215
C -1.363 0.911 -0.789
F 3.767 -4.399 1.465
H -2.711 0.857 1.718
C -0.647 0.235 2.073
N -0.204 3.590 -2.812
O -0.361 3.406 -0.547
F 2.394 -3.464 2.838
C 3.318 -3.229 1.898
C -0.487 2.938 -1.653
C -3.971 1.693 -1.440
H 3.682 0.366 -1.809
H 1.284 1.211 0.127

Harmonic vibrations (cm^-1): 23, 39, 42, 45, 54, 62, 73, 87, 97, 112, 127, 155, 162, 178, 181, 187, 192, 204, 220, 225, 242, 247, 257, 268, 273, 293, 302, 315, 325, 343, 356, 367, 378, 393, 418, 421, 459, 476, 482, 492, 506, 521, 547, 571, 603, 626, 654, 659, 689, 703, 731, 739, 770, 782, 799, 815, 832, 844, 858, 863, 883, 901, 916, 945, 951, 970, 972, 982, 1004, 1021, 1061, 1066, 1074, 1089, 1100, 1109, 1123, 1140, 1151, 1159, 1189, 1212, 1229, 1232, 1250, 1268, 1291, 1302, 1314, 1323, 1326, 1330, 1344, 1347, 1365, 1368, 1382, 1393, 1404, 1416, 1417, 1423, 1430, 1464, 1472, 1478, 1483, 1486, 1491, 1494, 1502, 1507, 1516, 1518, 1622, 1802, 2711, 3029, 3031, 3036, 3038, 3039, 3042, 3062, 3068, 3071, 3076, 3101, 3112, 3113, 3120, 3121, 3121, 3125, 3126, 3132, 3150, 3166, 3621, 3755, 3793
Zero-point energy: 1037.5 kJ/mol
Entropy at 298.15 K (vibrations below 60 cm^-1 counted as 60): 739.8 J/(mol K)
Rotational constants (GHz): 0.353, 0.120, 0.108

**CC[C@@H]1C[C@@](C)(OC(F)(F)F)[C@](O)(S)C[C@@H]1[C@H](OC(N)=O)P(C)C, C14H25F3NO4PS**

49
CC[C@@H]1C[C@@](C)(OC(F)(F)F)[C@](O)(S)C[C@@H]1[C@H](OC(N)=O)P(C)C C14H25F3NO4PS
C 1.943 -2.439 0.767
H 1.913 -1.312 -2.972
H -2.403 1.085 -2.616
C -0.746 1.802 -0.075
C -2.651 3.816 -0.008
H -1.840 -0.841 -0.237
H -0.531 -2.941 -0.244
O 1.577 -0.556 -2.481
C -0.135 -2.014 -0.658
H 1.768 1.376 -0.808
F 2.044 -4.915 -2.599
H -0.538 -1.992 1.849
H -0.166 2.559 3.584
C -0.758 -0.953 1.597
H -1.714 2.723 -2.563
H -3.633 4.190 -0.294
P -2.576 2.015 -0.364
H -0.407 -1.981 -1.713
H -2.531 3.981 1.062
H -1.881 4.374 -0.541
N 0.482 3.066 3.011
O 1.855 -3.003 -1.633
H 1.646 0.428 0.666
C 0.323 3.031 1.661
H -2.885 -1.203 1.898
H -0.370 0.437 -1.603
C 1.349 0.463 -0.383
H -2.343 0.459 2.075
C 1.398 -2.059 -0.597
O 0.867 3.772 0.880
H 1.769 -1.627 1.466
C -2.522 2.085 -2.200
H 0.919 3.885 3.386
C 1.918 -4.319 -1.421
C -2.073 -0.576 2.268
H -2.007 -0.718 3.347
H 4.067 -1.752 -1.513
F 0.833 -4.819 -0.820
F 2.969 -4.683 -0.676
C 1.959 -0.716 -1.135
H -0.225 2.596 -0.615
S 3.776 -0.573 -0.949
H -3.471 2.482 -2.558
C -0.173 0.467 -0.528
H 3.011 -2.621 0.724
C -0.786 -0.817 0.059
O -0.508 2.015 1.333
H 1.439 -3.325 1.147
H 0.048 -0.355 2.023

Harmonic vibrations (cm^-1): 16, 29, 40, 44, 49, 61, 72, 88, 96, 119, 131, 158, 169, 176, 187, 193, 201, 216, 222, 236, 240, 247, 257, 266, 271, 288, 307, 313, 322, 331, 341, 346, 376, 387, 414, 420, 431, 476, 486, 493, 506, 528, 544, 591, 623, 642, 648, 676, 690, 706, 729, 739, 765, 781, 803, 818, 828, 846, 852, 871, 885, 889, 912, 937, 946, 965, 967, 982, 1008, 1022, 1050, 1060, 1066, 1086, 1096, 1115, 1125, 1145, 1154, 1170, 1192, 1202, 1224, 1245, 1248, 1278, 1287, 1300, 1314, 1318, 1322, 1333, 1343, 1348, 1360, 1370, 1377, 1390, 1401, 1412, 1418, 1420, 1430, 1465, 1469, 1475, 1483, 1484, 1489, 1492, 1504, 1509, 1509, 1516, 1622, 1808, 2699, 3017, 3025, 3029, 3036, 3042, 3046, 3058, 3060, 3062, 3075, 3084, 3104, 3107, 3114, 3114, 3119, 3127, 3128, 3142, 3157, 3179, 3618, 3752, 3812
Zero-point energy: 1036.8 kJ/mol
Entropy at 298.15 K (vibrations below 60 cm^-1 counted as 60): 738.7 J/(mol K)
Rotational constants (GHz): 0.354, 0.117, 0.110

**CC[C@@H]1C[C@@](C)(OC(F)(F)F)[C@](O)(S)C[C@H]1[C@@H](OC(N)=O)P(C)C, C14H25F3NO4PS**

49
CC[C@@H]1C[C@@](C)(OC(F)(F)F)[C@](O)(S)C[C@H]1[C@@H](OC(N)=O)P(C)C C14H25F3NO4PS
C 0.206 1.286 0.351
C -0.929 -2.293 -0.647
C 0.404 0.122 -1.881
H -2.684 0.463 3.275
O -1.652 0.505 -3.558
O 0.632 -0.072 2.757
H -2.271 -0.717 1.169
C 0.978 -0.881 3.760
H 2.588 2.068 -2.318
O -0.046 2.489 2.436
H -0.041 -0.663 -2.491
C -0.778 0.168 2.385
H -0.118 -3.863 0.607
H 1.209 1.004 0.678
C -1.245 -0.954 1.464
C 3.004 1.349 -1.613
H -1.350 1.120 4.241
H -1.279 -4.425 -0.593
C -1.052 -3.616 0.100
H -1.843 -3.595 0.847
C 2.497 -0.558 -3.571
H -1.896 -2.007 -1.069
H 1.987 -1.463 -3.898
H -2.535 2.691 2.285
C -0.393 -1.143 0.209
H -1.283 -1.872 2.044
F 0.758 -0.344 4.967
C -0.880 1.416 -3.384
H 0.627 -1.395 0.515
H 0.276 2.238 -0.175
P 2.211 -0.301 -1.775
S -2.243 2.170 1.089
C -1.663 0.292 3.609
H -1.830 2.849 -4.429
O 0.215 1.365 -2.590
H -1.652 -0.627 4.190
H 2.907 1.736 -0.602
C -0.352 0.190 -0.554
H -0.256 -2.445 -1.492
H 2.144 0.288 -4.162
F 2.279 -1.115 3.664
H 4.066 1.219 -1.821
H -1.385 0.442 -0.825
H -0.423 3.388 -3.600
H 0.767 2.104 2.783
H 3.564 -0.691 -3.743
N -0.955 2.633 -3.990
F 0.345 -2.059 3.743
C -0.629 1.504 1.610

Harmonic vibrations (cm^-1): 23, 28, 37, 43, 53, 56, 60, 79, 97, 104, 126, 135, 162, 170, 182, 197, 207, 210, 215, 232, 240, 247, 249, 273, 280, 292, 308, 324, 338, 348, 355, 371, 378, 382, 394, 425, 457, 468, 479, 494, 502, 523, 553, 579, 598, 626, 635, 660, 671, 695, 719, 726, 766, 776, 787, 797, 808, 838, 878, 885, 894, 907, 919, 942, 953, 964, 973, 988, 1013, 1024, 1060, 1064, 1075, 1093, 1108, 1127, 1140, 1159, 1171, 1177, 1191, 1214, 1224, 1238, 1244, 1262, 1282, 1296, 1314, 1315, 1323, 1333, 1347, 1353, 1362, 1364, 1376, 1386, 1396, 1412, 1416, 1420, 1424, 1464, 1472, 1478, 1484, 1487, 1492, 1495, 1502, 1508, 1516, 1520, 1625, 1805, 2713, 2998, 3020, 3030, 3030, 3037, 3040, 3046, 3048, 3065, 3071, 3096, 3108, 3111, 3118, 3119, 3124, 3128, 3129, 3144, 3147, 3155, 3617, 3748, 3780
Zero-point energy: 1036.3 kJ/mol
Entropy at 298.15 K (vibrations below 60 cm^-1 counted as 60): 743.0 J/(mol K)
Rotational constants (GHz): 0.289, 0.142, 0.128